Heats of reaction, computed (gas phase, 298.15 K, ±0.7 kcal/mol)

| reaction | reaction enthalpy (kcal/mol) | ΔG (kcal/mol) |
| --- | --- | --- |
| CSC1CCCOC1 + hydrogen peroxide (OO) → CS(=O)C1CCCOC1 + water (O) | -51.1 | -49.5 |
| C=Cc1cccc(SC)c1F + hydrogen chloride (Cl) → CSc1cccc(C(C)Cl)c1F | -14.0 | -3.1 |
| O=P(O)(O)Oc1cccc(Cl)c1 + nitric acid (O[N+](=O)[O-]) → O=[N+]([O-])c1cc(Cl)cc(OP(=O)(O)O)c1 + water (O) | -27.9 | -26.4 |
| CN(C)C1CCN(C=O)C(=O)C1 + chlorine (ClCl) → CN(C)C1CCN(C=O)C(=O)C1Cl + hydrogen chloride (Cl) | -25.3 | -24.2 |
| C=NOC(C)=O + methane (C) → C=NOC=O + ethane (CC) | 8.3 | 7.7 |
| C#Cc1ccc2ccc(C(=O)O)nc2c1 → C#Cc1ccc2cccnc2c1 + carbon dioxide (O=C=O) | -2.9 | -13.8 |